Deprotonation enthalpies (calculated, isolated molecules, 298.15 K, ±2 kJ/mol):

COC(=O)N1CC(C)CC1=O:

ion formed: atom; deprotonation enthalpy (kJ/mol)
COC(=O)N1CC(C)[CH-]C1=O: C; 1518.4

O=C(c1cccc2nnoc12)N(C=NO)c1ccccc1:

O=C(c1cccc2nnoc12)N(C=N[O-])c1ccccc1: O; 1430.1

COCC(=O)OCBr:

CO[CH-]C(=O)OCBr: C; 1494.7

C=CCCCS(=O)(=O)C=C:

C=CCC[CH-]S(=O)(=O)C=C: C; 1517.9

C=CCN(CC=NO)Cc1nnc(N(C)C2CN2)o1:

C=CCN(CC=N[O-])Cc1nnc(N(C)C2CN2)o1: O; 1470.5
C=CCN(CC=NO)Cc1nnc(N(C)C2C[N-]2)o1: N; 1543.4

C[Si](C)(C)c1cc(C2CC2)[nH]n1:

C[Si](C)(C)c1cc(C2CC2)[n-]n1: N; 1460.0